# Reaction enthalpies from bond strengths, computed (isolated molecules, 298.15 K, bond dissociation enthalpies in kcal/mol, ±0.5 kcal/mol)

O=[N+]([O-])c1ccc(Cc2ccccc2)s1 + hydrogen peroxide (OO) → benzyl alcohol (OCc1ccccc1) + O=[N+]([O-])c1ccc(O)s1; broken C-C in O=[N+]([O-])c1ccc(Cc2ccccc2)s1 96.4, O-O in hydrogen peroxide (OO) 50.1; formed C-O in benzyl alcohol (OCc1ccccc1) 81.3, C-O in O=[N+]([O-])c1ccc(O)s1 111.9; ΔH 146.5 - 193.2 = -46.7 kcal/mol

O=[N+]([O-])c1ccc(Cl)s1 + ammonia (N) → Nc1ccc(Cl)s1 + O=[NH+][O-]; broken C-N in O=[N+]([O-])c1ccc(Cl)s1 74.0, N-H in ammonia (N) 107.2; formed C-N in Nc1ccc(Cl)s1 104.7, N-H in O=[NH+][O-] 70.4; ΔH 181.2 - 175.1 = 6.1 kcal/mol

2-nitrothiophene (O=[N+]([O-])c1cccs1) + bromine (BrBr) → hydrogen bromide (Br) + O=[N+]([O-])c1sccc1Br; broken H-C in 2-nitrothiophene (O=[N+]([O-])c1cccs1) 118.4, Br-Br in bromine (BrBr) 46.0; formed H-Br in hydrogen bromide (Br) 87.2, C-Br in O=[N+]([O-])c1sccc1Br 82.3; ΔH 164.4 - 169.5 = -5.1 kcal/mol